# Geometry (computed, isolated molecules, Å, at the energy minimum)

19
C6H8BNO3
C 1.2730 2.2990 -1.6833
B -0.7468 -2.9211 0.8344
H -0.8763 0.1681 1.3905
O -1.4559 -2.8290 1.9868
H -1.7330 -3.6902 2.3070
H 0.1770 3.8216 0.1333
H -1.1394 2.6733 0.4012
H 1.4427 3.3558 -1.8291
C 0.5523 1.8659 -0.6423
C -0.2239 -1.6016 0.1732
H 0.3228 2.5694 1.3721
C -0.0554 2.7872 0.3730
C -0.3595 -0.2342 0.5390
H 0.0122 -4.0402 -0.5398
H 1.6988 1.6108 -2.3978
C 0.3124 0.4440 -0.4310
N 0.4771 -1.7164 -0.9331
O 0.8208 -0.4331 -1.3232
O -0.4990 -4.1293 0.2691
SMILES: C=C(C)c1cc(B(O)O)no1

18
C7H7F2NO
H -0.2779 -1.3125 1.0622
C 1.6838 -1.5194 -1.0904
F -1.6050 0.2894 3.4772
H 2.1248 -1.6319 -0.0998
C -2.2918 0.5662 2.3400
C -0.4495 -0.3181 0.6959
N -1.3061 1.7681 0.5065
H 2.4401 -1.7562 -1.8340
C 0.1461 0.3115 -0.3531
C -1.3511 0.6554 1.1906
O -0.3573 1.5591 -0.4778
H 2.3757 0.3547 -2.9465
H -2.8539 1.4858 2.4809
F -3.1610 -0.4579 2.1485
C 1.1718 -0.1245 -1.2916
H 0.8754 -2.2461 -1.1750
H 1.2235 1.6882 -2.3750
C 1.6128 0.6882 -2.2586
SMILES: C=C(C)c1cc(C(F)F)no1

22
C8H11NO2
N -0.3130 1.5323 -0.3802
O -1.4881 0.7906 -0.3032
C 0.6646 0.6581 -0.4488
C -1.1819 -0.5228 -0.3305
C 2.0500 1.1306 -0.5397
C 2.2638 2.6140 -0.5263
H 1.8631 3.0519 0.3868
H 1.7391 3.0843 -1.3568
H -3.1432 -1.1458 -0.8158
H 0.7034 -1.6037 -0.4582
H -1.0447 -1.4583 2.1215
C 0.1602 -0.6775 -0.4166
C -2.7853 -1.5493 1.2683
H 4.0800 0.5995 -0.6996
C 3.0580 0.2563 -0.6314
H -3.1158 -0.5626 1.6023
H -3.6276 -2.2336 1.3406
C -2.3156 -1.4699 -0.1833
O -1.7858 -2.0690 2.1231
H 3.3241 2.8435 -0.5975
H 2.8900 -0.8108 -0.6445
H -1.9953 -2.4576 -0.5102
SMILES: C=C(C)c1cc(CCO)on1

18
C7H8ClNO
C 0.9204 2.3279 -0.2778
H 1.5037 3.1877 0.0408
C -0.4997 -0.3293 -0.6463
C 1.0328 1.2177 0.7237
N -0.4375 -2.0693 0.7938
C -1.7976 -2.5555 -1.1343
H -1.3579 -2.7833 -2.1004
C 1.7592 1.3110 1.8432
H -0.1177 2.6388 -0.3975
H 1.2823 2.0080 -1.2553
H -0.7585 0.2718 -1.4981
C 0.2907 0.0036 0.4093
Cl -3.3785 -1.7905 -1.4646
O 0.3417 -1.0275 1.2781
H 1.8176 0.4924 2.5446
H 2.3038 2.2162 2.0683
H -1.9776 -3.4718 -0.5831
C -0.9271 -1.6480 -0.3445
SMILES: C=C(C)c1cc(CCl)no1

20
C7H10N2O
H 1.2299 -2.6311 -0.6238
C 0.1420 -0.0705 -0.8477
C 0.1055 -0.9540 -3.1164
H -0.5210 -2.7589 -0.5323
O 0.0581 1.1873 -1.3269
H -1.8257 1.4979 2.6785
H -0.8527 1.7183 3.9605
H 0.1353 -1.7797 -3.8125
C 0.3109 -2.5451 -1.2040
N 0.0230 2.0780 -0.2571
H 0.3248 -3.2984 -1.9876
H -0.0730 3.0623 2.0255
N -0.8915 1.3296 3.0283
C 0.1815 -1.1745 -1.7987
H 1.0706 1.8625 2.6254
H 0.0126 0.0457 -3.5133
C 0.0888 1.9910 2.1684
H 0.2162 -0.8643 1.1985
C 0.0958 1.3438 0.8237
C 0.1688 -0.0402 0.5117
SMILES: C=C(C)c1cc(CN)no1

22
C8H11NO2
C 1.4346 1.8125 2.6271
C -0.4487 0.2382 3.0811
C 0.6053 0.8502 2.2072
N 1.5039 0.2106 -1.2232
H -0.2988 -0.8378 3.1747
H 0.7758 -1.2613 -3.1162
H -1.4426 0.3953 2.6612
C 0.1532 -1.5288 -2.2573
O 1.6089 0.8425 0.0129
C -1.5469 -0.1527 -3.0956
H -1.3701 0.6441 -2.3692
H -0.9604 0.0566 -3.9944
C 0.5386 -0.6639 -1.0985
H 2.1846 2.2325 1.9739
C 0.6825 0.3296 0.8480
C -0.0309 -0.6319 0.2021
H -0.8415 -1.2263 0.5814
H -0.4196 0.6784 4.0745
O -1.2188 -1.4222 -2.5660
H -2.6018 -0.1805 -3.3502
H 1.3674 2.1897 3.6372
H 0.3250 -2.5750 -2.0108
SMILES: C=C(C)c1cc(COC)no1